Calculated positions (Å), relaxed molecules. Atoms in the order of the SMILES, hydrogens last

NCc1cc(N)n[nH]1

atom  x (Å)   y (Å)   z (Å)
N1    -2.064  0.835   -1.527
C2    -1.794  0.520   -0.124
C3    -0.360  0.139   0.038
C4    0.289   -0.679  0.938
C5    1.653   -0.581  0.579
N6    2.725   -1.275  1.142
N7    1.838   0.224   -0.456
N8    0.589   0.650   -0.767
H9    -2.983  1.244   -1.625
H10   -2.055  -0.011  -2.081
H11   -2.418  -0.277  0.288
H12   -1.998  1.420   0.458
H13   -0.152  -1.271  1.720
H14   3.606   -0.896  0.826
H15   2.693   -1.289  2.148
H16   0.431   1.246   -1.558

Bonds of each atom but hydrogen, with their lengths:
N1: C2 1.463, H9 1.011, H10 1.011
C2: N1 1.463, C3 1.493, H11 1.093, H12 1.091
C3: C2 1.493, C4 1.379, N8 1.345
C4: C3 1.379, C5 1.414, H13 1.075
C5: C4 1.414, N6 1.396, N7 1.324
N6: C5 1.396, H14 1.010, H15 1.007
N7: C5 1.324, N8 1.356
N8: C3 1.345, N7 1.356, H16 1.003

N#CCC(=O)/C=C\C=O

atom  x (Å)   y (Å)   z (Å)
N1    1.290   -3.024  0.820
C2    1.577   -2.017  0.329
C3    1.898   -0.734  -0.288
C4    0.762   0.288   -0.202
O5    1.031   1.455   -0.043
C6    -0.615  -0.235  -0.384
C7    -1.743  0.426   -0.081
C8    -1.846  1.771   0.537
O9    -2.928  2.304   0.652
H10   2.781   -0.299  0.170
H11   2.114   -0.900  -1.347
H12   -0.693  -1.240  -0.779
H13   -2.700  -0.043  -0.271
H14   -0.927  2.249   0.887

Bonds of each atom but hydrogen, with their lengths:
N1: C2 1.157
C2: N1 1.157, C3 1.459
C3: C2 1.459, C4 1.530, H10 1.086, H11 1.093
C4: C3 1.530, O5 1.208, C6 1.484
O5: C4 1.208
C6: C4 1.484, C7 1.342, H12 1.083
C7: C6 1.342, C8 1.484, H13 1.083
C8: C7 1.484, O9 1.212, H14 1.093
O9: C8 1.212

C#C/C(O)=C\C(=O)Cc1ccc(C)cc1

atom  x (Å)   y (Å)   z (Å)
C1    3.448   3.894   0.215
C2    3.177   2.752   -0.064
C3    3.027   1.354   -0.306
O4    4.064   0.580   0.112
C5    1.971   0.761   -0.891
C6    0.798   1.492   -1.395
O7    0.678   2.700   -1.331
C8    -0.297  0.621   -1.985
C9    -0.927  -0.233  -0.914
C10   -1.600  0.371   0.150
C11   -2.170  -0.397  1.155
C12   -2.084  -1.791  1.133
C13   -2.700  -2.612  2.230
C14   -1.410  -2.389  0.072
C15   -0.836  -1.620  -0.937
H16   3.634   4.917   0.435
H17   4.723   1.149   0.517
H18   1.992   -0.316  -0.985
H19   -1.030  1.284   -2.440
H20   0.131   -0.018  -2.761
H21   -1.673  1.450   0.188
H22   -2.690  0.091   1.970
H23   -3.746  -2.348  2.376
H24   -2.646  -3.674  2.001
H25   -2.185  -2.446  3.178
H26   -1.332  -3.468  0.033
H27   -0.320  -2.108  -1.754

Bonds of each atom but hydrogen, with their lengths:
C1: C2 1.206, H16 1.063
C2: C1 1.206, C3 1.427
C3: C2 1.427, O4 1.360, C5 1.345
O4: C3 1.360, H17 0.960
C5: C3 1.345, C6 1.471, H18 1.081
C6: C5 1.471, O7 1.216, C8 1.518
O7: C6 1.216
C8: C6 1.518, C9 1.508, H19 1.088, H20 1.093
C9: C8 1.508, C10 1.396, C15 1.390
C10: C9 1.396, C11 1.387, H21 1.082
C11: C10 1.387, C12 1.397, H22 1.083
C12: C11 1.397, C13 1.502, C14 1.392
C13: C12 1.502, H23 1.089, H24 1.088, H25 1.092
C14: C12 1.392, C15 1.392, H26 1.083
C15: C9 1.390, C14 1.392, H27 1.083

O=NOCCCCl

atom  x (Å)   y (Å)   z (Å)
O1    2.460   -0.832  2.056
N2    2.104   -0.530  0.983
O3    0.866   -1.160  0.665
C4    0.437   -0.764  -0.645
C5    -0.944  -0.151  -0.553
C6    -0.988  1.111   0.283
Cl7   -0.002  2.412   -0.448
H8    0.422   -1.656  -1.269
H9    1.160   -0.056  -1.046
H10   -1.627  -0.874  -0.105
H11   -1.301  0.061   -1.562
H12   -1.998  1.497   0.362
H13   -0.589  0.940   1.279

Bonds of each atom but hydrogen, with their lengths:
O1: N2 1.170
N2: O1 1.170, O3 1.425
O3: N2 1.425, C4 1.434
C4: O3 1.434, C5 1.514, H8 1.089, H9 1.088
C5: C4 1.514, C6 1.514, H10 1.091, H11 1.091
C6: C5 1.514, Cl7 1.789, H12 1.084, H13 1.086
Cl7: C6 1.789